**Computed bond dissociation enthalpies (isolated molecules, 298.15 K, ±0.5 kcal/mol)**

NC(=O)c1ccc([N+](=O)[O-])o1

{"bond": "C-N", "radicals_formed": "NC(=O)c1cc[c]o1 + O=[N+][O-]", "bond_dissociation_enthalpy_kcal_per_mol": 74.6}
{"bond": "C-N", "radicals_formed": "[NH2] (amino radical) + O=[C]c1ccc([N+](=O)[O-])o1", "bond_dissociation_enthalpy_kcal_per_mol": 102.9}
{"bond": "C-C", "radicals_formed": "N[C]=O + O=[N+]([O-])c1cc[c]o1", "bond_dissociation_enthalpy_kcal_per_mol": 110.2}
{"bond": "N-H", "radicals_formed": "[NH]C(=O)c1ccc([N+](=O)[O-])o1 + [H] (hydrogen atom)", "bond_dissociation_enthalpy_kcal_per_mol": 115.1}
{"bond": "C-H", "radicals_formed": "NC(=O)c1[c]cc([N+](=O)[O-])o1 + [H] (hydrogen atom)", "bond_dissociation_enthalpy_kcal_per_mol": 122.1}
{"bond": "C-H", "radicals_formed": "NC(=O)c1c[c]c([N+](=O)[O-])o1 + [H] (hydrogen atom)", "bond_dissociation_enthalpy_kcal_per_mol": 122.3}

NCc1ccc(C(F)F)o1

{"bond": "C-N", "radicals_formed": "[NH2] (amino radical) + [CH2]c1ccc(C(F)F)o1", "bond_dissociation_enthalpy_kcal_per_mol": 70.5}
{"bond": "C-H", "radicals_formed": "N[CH]c1ccc(C(F)F)o1 + [H] (hydrogen atom)", "bond_dissociation_enthalpy_kcal_per_mol": 78.6}
{"bond": "C-H", "radicals_formed": "NCc1ccc([C](F)F)o1 + [H] (hydrogen atom)", "bond_dissociation_enthalpy_kcal_per_mol": 94.2}
{"bond": "N-H", "radicals_formed": "[NH]Cc1ccc(C(F)F)o1 + [H] (hydrogen atom)", "bond_dissociation_enthalpy_kcal_per_mol": 101.6}
{"bond": "C-C", "radicals_formed": "[CH2]N + FC(F)c1cc[c]o1", "bond_dissociation_enthalpy_kcal_per_mol": 105.4}
{"bond": "C-F", "radicals_formed": "NCc1ccc([CH]F)o1 + [F] (fluorine atom)", "bond_dissociation_enthalpy_kcal_per_mol": 105.4}
{"bond": "C-C", "radicals_formed": "NCc1cc[c]o1 + F[CH]F", "bond_dissociation_enthalpy_kcal_per_mol": 112.2}
{"bond": "C-H", "radicals_formed": "NCc1c[c]c(C(F)F)o1 + [H] (hydrogen atom)", "bond_dissociation_enthalpy_kcal_per_mol": 120.1}
{"bond": "C-H", "radicals_formed": "NCc1[c]cc(C(F)F)o1 + [H] (hydrogen atom)", "bond_dissociation_enthalpy_kcal_per_mol": 120.2}

NCc1ccc(CN)o1

{"bond": "C-N", "radicals_formed": "[NH2] (amino radical) + [CH2]c1ccc(CN)o1", "bond_dissociation_enthalpy_kcal_per_mol": 69.7}
{"bond": "C-H", "radicals_formed": "N[CH]c1ccc(CN)o1 + [H] (hydrogen atom)", "bond_dissociation_enthalpy_kcal_per_mol": 81.7}
{"bond": "N-H", "radicals_formed": "[NH]Cc1ccc(CN)o1 + [H] (hydrogen atom)", "bond_dissociation_enthalpy_kcal_per_mol": 101.2}
{"bond": "C-C", "radicals_formed": "[CH2]N + NCc1cc[c]o1", "bond_dissociation_enthalpy_kcal_per_mol": 104.5}
{"bond": "C-H", "radicals_formed": "NCc1[c]cc(CN)o1 + [H] (hydrogen atom)", "bond_dissociation_enthalpy_kcal_per_mol": 119.6}

NCc1ccc(CO)o1

{"bond": "C-N", "radicals_formed": "[NH2] (amino radical) + [CH2]c1ccc(CO)o1", "bond_dissociation_enthalpy_kcal_per_mol": 69.8}
{"bond": "C-O", "radicals_formed": "[CH2]c1ccc(CN)o1 + [OH] (hydroxyl radical)", "bond_dissociation_enthalpy_kcal_per_mol": 77.1}
{"bond": "C-H", "radicals_formed": "N[CH]c1ccc(CO)o1 + [H] (hydrogen atom)", "bond_dissociation_enthalpy_kcal_per_mol": 80.4}
{"bond": "C-H", "radicals_formed": "NCc1ccc([CH]O)o1 + [H] (hydrogen atom)", "bond_dissociation_enthalpy_kcal_per_mol": 82.2}
{"bond": "N-H", "radicals_formed": "[NH]Cc1ccc(CO)o1 + [H] (hydrogen atom)", "bond_dissociation_enthalpy_kcal_per_mol": 101.6}
{"bond": "C-C", "radicals_formed": "[CH2]N + OCc1cc[c]o1", "bond_dissociation_enthalpy_kcal_per_mol": 104.6}
{"bond": "O-H", "radicals_formed": "NCc1ccc(C[O])o1 + [H] (hydrogen atom)", "bond_dissociation_enthalpy_kcal_per_mol": 106.2}
{"bond": "C-C", "radicals_formed": "NCc1cc[c]o1 + [CH2]O", "bond_dissociation_enthalpy_kcal_per_mol": 107.6}
{"bond": "C-H", "radicals_formed": "NCc1[c]cc(CO)o1 + [H] (hydrogen atom)", "bond_dissociation_enthalpy_kcal_per_mol": 119.8}
{"bond": "C-H", "radicals_formed": "NCc1c[c]c(CO)o1 + [H] (hydrogen atom)", "bond_dissociation_enthalpy_kcal_per_mol": 119.8}